Computed geometry of COS(=O)(=O)c1cccc(C(N)=O)c1, C8H9NO4S (gas phase, Å, at the energy minimum)

Rotational constants (GHz): 1.191, 0.378, 0.336

23
COS(=O)(=O)c1cccc(C(N)=O)c1 C8H9NO4S
C -2.40 -2.14 1.00
O -1.94 -1.04 1.80
S -2.06 0.40 1.16
O -3.31 0.51 0.48
O -1.70 1.29 2.21
C -0.78 0.39 -0.04
C -1.08 0.26 -1.39
C -0.05 0.22 -2.31
C 1.27 0.32 -1.89
C 1.57 0.48 -0.54
C 3.02 0.58 -0.15
N 3.28 1.12 1.07
O 3.89 0.18 -0.89
C 0.54 0.50 0.40
H -3.45 -1.99 0.74
H -2.28 -3.02 1.62
H -1.79 -2.23 0.10
H -2.12 0.19 -1.69
H -0.27 0.12 -3.37
H 2.09 0.29 -2.59
H 2.59 1.69 1.54
H 4.24 1.29 1.28
H 0.74 0.59 1.46